## Conformers, computed (gas phase, atoms numbered as in the SMILES, hydrogens last, ±0.1 kcal/mol)

### OC(O)/C=C\c1ccncc1

conformer: shape | relative energy (kcal/mol)
1: H12-O1-C2-O3 59°; O1-C2-O3-H14 67°; O1-C2-C4-C5 149°; C4-C5-C6-C7 -147° | 0.00
2: H12-O1-C2-O3 60°; O1-C2-O3-H14 67°; O1-C2-C4-C5 -86°; C4-C5-C6-C7 -138° | 2.62

### N#CC[C@H](O)[C@@H](O)c1ccncc1

1: C2-C3-C4-O5 70°; C3-C4-O5-H17 -169°; C3-C4-C6-O7 178°; C4-C6-O7-H19 -172°; C4-C6-C8-C9 -78°; hydrogen bond O5-H···O7 2.19 Å | 0.00
2: C2-C3-C4-O5 -58°; C3-C4-O5-H17 68°; C3-C4-C6-O7 178°; C4-C6-O7-H19 -47°; C4-C6-C8-C9 -80°; hydrogen bond O7-H···O5 2.17 Å | 0.87
3: C2-C3-C4-O5 -174°; C3-C4-O5-H17 -78°; C3-C4-C6-O7 68°; C4-C6-O7-H19 177°; C4-C6-C8-C9 -90°; hydrogen bond O5-H···O7 2.18 Å | 1.19
4: C2-C3-C4-O5 -61°; C3-C4-O5-H17 61°; C3-C4-C6-O7 -66°; C4-C6-O7-H19 -175°; C4-C6-C8-C9 -99° | 1.89
5: C2-C3-C4-O5 63°; C3-C4-O5-H17 74°; C3-C4-C6-O7 -179°; C4-C6-O7-H19 -51°; C4-C6-C8-C9 -82°; hydrogen bond O7-H···O5 2.21 Å | 1.90

### N#Cc1ccc(C/C(O)=C\C(=O)O)cc1

1: C5-C6-C7-C8 -84°; C6-C7-C8-O9 80°; C7-C8-O9-H20 -176°; C8-C10-C11-O12 5°; C10-C11-O13-H22 -179° | 0.00
2: C5-C6-C7-C8 71°; C6-C7-C8-O9 62°; C7-C8-O9-H20 -11°; C8-C10-C11-O12 5°; C10-C11-O13-H22 -179° | 1.56

### C#CC/C=C/[C@H](O)N(C)C

1: C2-C3-C4-C5 2°; C4-C5-C6-O7 -134°; C5-C6-O7-H17 -169°; C5-C6-N8-C9 -75° | 0.00
2: C2-C3-C4-C5 0°; C4-C5-C6-O7 -7°; C5-C6-O7-H17 164°; C5-C6-N8-C9 62° | 0.00
3: C2-C3-C4-C5 -124°; C4-C5-C6-O7 -137°; C5-C6-O7-H17 -170°; C5-C6-N8-C9 -76° | 0.67
4: C2-C3-C4-C5 125°; C4-C5-C6-O7 -8°; C5-C6-O7-H17 162°; C5-C6-N8-C9 64° | 0.78
5: C2-C3-C4-C5 -120°; C4-C5-C6-O7 6°; C5-C6-O7-H17 -168°; C5-C6-N8-C9 -76° | 1.00

### C=C[C@H](OC/C=C\C(F)F)C1CC1

1: C1-C2-C3-O4 -126°; C2-C3-O4-C5 69°; C3-O4-C5-C6 73°; O4-C5-C6-C7 -120°; C6-C7-C8-F9 -121° | 0.00
2: C1-C2-C3-O4 -122°; C2-C3-O4-C5 66°; C3-O4-C5-C6 177°; O4-C5-C6-C7 -5°; C6-C7-C8-F9 -126° | 0.50
3: C1-C2-C3-O4 -121°; C2-C3-O4-C5 70°; C3-O4-C5-C6 175°; O4-C5-C6-C7 1°; C6-C7-C8-F9 -117° | 0.60
4: C1-C2-C3-O4 -126°; C2-C3-O4-C5 71°; C3-O4-C5-C6 -179°; O4-C5-C6-C7 4°; C6-C7-C8-F9 -128° | 1.22
5: C1-C2-C3-O4 138°; C2-C3-O4-C5 -69°; C3-O4-C5-C6 155°; O4-C5-C6-C7 -9°; C6-C7-C8-F9 -84° | 2.18

### C=C/C=[N+](/C)[O-]

conformer: shape; relative energy (kcal/mol)
1: C1-C2-C3-N4 180°; 0.00
2: C1-C2-C3-N4 0°; 0.37